## Isomers (computed, isolated molecules, 298.15 K, ±1.6 kJ/mol)

### C6H5F4N

isomer,enthalpy above the lowest of these (kJ/mol)
FC(F)c1ccc(C(F)F)[nH]1,20
FCc1ccc(C(F)(F)F)[nH]1,0

### C10H16N4O5

isomer,enthalpy above the lowest of these (kJ/mol)
O=C(N[C@@H]1CCN1)N[C@]1(C(=O)O)CNC[C@@H]1C(=O)O,17
O=C(N[C@@H]1CCN1)N[C@]1(C(=O)O)CNC[C@H]1C(=O)O,12
O=C(N[C@@H]1CCN1)N[C@@]1(C(=O)O)CNC[C@H]1C(=O)O,7
O=C(N[C@@H]1CCN1)N[C@@]1(C(=O)O)CNC[C@@H]1C(=O)O,0